Geometry and vibrations, calculated (isolated molecules, Å, at the energy minimum)

**COc1ccc([C@@H]2C=CCC[C@H]2F)cc1, C13H15FO**

Vibrational wavenumbers, cm⁻¹: 40, 53, 68, 105, 155, 175, 196, 246, 261, 297, 324, 350, 396, 420, 432, 485, 537, 556, 581, 602, 645, 701, 737, 767, 804, 828, 837, 856, 882, 908, 940, 958, 976, 980, 996, 1014, 1032, 1073, 1083, 1090, 1126, 1133, 1166, 1183, 1194, 1207, 1214, 1218, 1269, 1276, 1289, 1333, 1337, 1359, 1364, 1374, 1387, 1409, 1434, 1454, 1480, 1480, 1492, 1506, 1518, 1552, 1628, 1663, 1705, 3022, 3034, 3038, 3049, 3072, 3077, 3090, 3104, 3152, 3159, 3167, 3174, 3182, 3203, 3218
Zero-point energy: 158.5 kcal/mol
Entropy at 298.15 K (vibrations below 60 cm^-1 counted as 60): 478.4 J/(mol K)
Rotational constants (GHz): 1.467, 0.301, 0.279

30
C13H15FO
C -1.9790 0.4499 -0.1043
F 0.7095 3.5398 1.1516
C 2.9623 1.8810 0.7069
H -3.7628 -0.7353 0.1143
H 3.4431 1.8469 -1.4590
H 1.9605 1.7401 2.6231
C 0.1550 1.7710 -0.3311
C -2.2110 -4.2979 -0.4782
C -2.6985 -0.7297 -0.0732
H -2.9944 -5.0453 -0.4134
C 1.7784 1.4818 1.5806
H -0.1597 -2.8898 -0.7250
C 0.5119 2.1551 1.1041
H 1.1946 1.7219 -2.2810
C 1.3714 1.7686 -1.2131
H 3.8128 1.2296 0.9140
H 1.0880 -0.7826 -0.7798
C -0.6836 -1.9636 -0.5468
O -2.8408 -3.0527 -0.2517
H -0.5284 2.5467 -0.6882
H 3.2829 2.8946 0.9592
H -2.4931 1.3888 0.0621
C 2.6221 1.8233 -0.7524
C -2.0505 -1.9473 -0.2955
C 0.0259 -0.7607 -0.5743
H -0.3284 1.9404 1.7651
C -0.6017 0.4577 -0.3551
H -1.4518 -4.5000 0.2792
H -1.7533 -4.3350 -1.4681
H 1.6185 0.4026 1.5299

**COc1ccc([C@@H]2CCC=C[C@@H]2Br)cc1, C13H15BrO**

Vibrational wavenumbers, cm⁻¹: 32, 41, 74, 97, 117, 150, 180, 222, 248, 266, 279, 313, 405, 408, 423, 455, 485, 536, 544, 567, 628, 645, 716, 738, 748, 800, 821, 836, 857, 881, 922, 946, 972, 984, 988, 997, 1032, 1048, 1079, 1083, 1112, 1133, 1164, 1183, 1196, 1201, 1207, 1214, 1247, 1264, 1289, 1311, 1323, 1338, 1353, 1354, 1380, 1405, 1426, 1456, 1480, 1482, 1500, 1506, 1518, 1556, 1630, 1666, 1694, 2986, 3015, 3021, 3043, 3069, 3088, 3095, 3109, 3158, 3161, 3163, 3187, 3193, 3204, 3220
Zero-point energy: 157.1 kcal/mol
Entropy at 298.15 K (vibrations below 60 cm^-1 counted as 60): 496.4 J/(mol K)
Rotational constants (GHz): 0.889, 0.255, 0.226

30
C13H15BrO
C 0.1379 3.6701 0.1767
C -1.7940 1.4553 0.5940
C 1.8621 -4.7687 -0.1628
C -2.1505 2.8850 0.8105
H -2.6121 0.9052 0.1361
H -1.4922 -0.5104 -1.9795
Br -1.6538 0.5900 2.3695
H -1.6178 4.9004 0.7500
H 2.8229 -4.2698 -0.3002
C 0.8845 -0.7424 0.4000
C -0.0967 -0.1522 -0.3851
H -3.1560 3.0954 1.1497
H -0.7857 1.6573 -1.2188
O 0.8568 -4.1684 -0.9547
C 0.5704 2.2152 0.3216
H 1.9366 -5.7965 -0.5011
C -1.2842 3.8803 0.6038
H 0.7421 1.9910 1.3765
H -0.8865 -2.8913 -2.2594
C -0.5107 1.2876 -0.2220
C 1.2344 -2.0840 0.2453
H 0.2481 3.9935 -0.8635
H 0.7904 4.3191 0.7632
C -0.3994 -2.2802 -1.5132
C -0.7301 -0.9477 -1.3455
H 1.5072 2.0411 -0.2080
H 1.3912 -0.1626 1.1587
H 1.5942 -4.7520 0.8951
H 2.0010 -2.5040 0.8777
C 0.5902 -2.8562 -0.7149

**COc1ccc([C@@H]2CCC=C[C@H]2Br)cc1, C13H15BrO**

Vibrational wavenumbers, cm⁻¹: 30, 42, 68, 92, 113, 148, 198, 222, 243, 261, 280, 302, 376, 415, 430, 442, 467, 529, 551, 569, 639, 652, 718, 740, 742, 795, 823, 841, 851, 885, 936, 944, 972, 975, 989, 1002, 1030, 1052, 1084, 1096, 1107, 1128, 1167, 1183, 1197, 1200, 1213, 1218, 1243, 1254, 1280, 1297, 1312, 1337, 1355, 1368, 1378, 1402, 1423, 1456, 1480, 1483, 1495, 1506, 1518, 1556, 1630, 1666, 1694, 3019, 3021, 3028, 3039, 3069, 3084, 3089, 3091, 3157, 3165, 3168, 3177, 3190, 3204, 3220
Zero-point energy: 157.0 kcal/mol
Entropy at 298.15 K (vibrations below 60 cm^-1 counted as 60): 498.9 J/(mol K)
Rotational constants (GHz): 0.788, 0.256, 0.211

30
C13H15BrO
H 0.3807 -1.8048 1.9264
H 2.1982 1.1431 -5.6427
H 0.9783 -1.9207 -2.7137
H -1.9898 -1.3990 0.6808
C 1.0608 0.2135 -2.7539
C -1.5541 -0.8324 3.7617
Br -3.1622 0.7452 0.4936
H -3.4315 -1.0106 2.8347
H 1.4319 -0.4098 2.1113
C 0.2948 -1.0629 -0.8613
C -0.4926 0.0567 1.2679
H 0.9274 2.0007 -4.7447
H 2.5896 1.9479 -4.1076
C 0.4017 -0.7508 2.2159
H 0.1718 0.3856 4.0356
C 1.8271 1.3899 -4.6538
C 0.3242 1.3216 -0.7507
C -1.9038 -0.5229 1.3222
H 0.4469 -1.3188 4.3004
H 1.0233 2.3543 -2.4922
C 0.8278 1.3895 -2.0506
C -2.3754 -0.8130 2.7094
C 0.0509 0.1086 -0.1355
C 0.7906 -1.0172 -2.1516
C -0.0752 -0.6104 3.6551
H 0.1334 2.2422 -0.2147
O 1.5466 0.1564 -4.0231
H -1.9674 -1.0317 4.7425
H -0.5482 1.0787 1.6533
H 0.0943 -2.0288 -0.4146

**COc1ccc([C@@H]2CCC=C[C@H]2C(C)=O)cc1, C15H18O2**

Vibrational wavenumbers, cm⁻¹: 31, 42, 52, 63, 93, 111, 145, 167, 207, 211, 229, 232, 272, 298, 339, 388, 411, 428, 457, 467, 515, 548, 572, 600, 618, 646, 674, 714, 743, 789, 828, 834, 845, 878, 892, 930, 948, 959, 978, 985, 994, 1012, 1030, 1042, 1063, 1083, 1102, 1108, 1129, 1182, 1183, 1197, 1198, 1213, 1218, 1237, 1246, 1281, 1294, 1315, 1336, 1341, 1352, 1363, 1378, 1393, 1401, 1426, 1456, 1470, 1480, 1482, 1483, 1497, 1506, 1518, 1554, 1628, 1664, 1702, 1771, 3008, 3018, 3021, 3025, 3032, 3038, 3064, 3084, 3089, 3102, 3154, 3159, 3159, 3172, 3175, 3176, 3203, 3219
Zero-point energy: 186.4 kcal/mol
Entropy at 298.15 K (vibrations below 60 cm^-1 counted as 60): 536.1 J/(mol K)
Rotational constants (GHz): 0.941, 0.269, 0.235

35
C15H18O2
H -0.8701 2.0651 0.0607
C -0.3972 0.0150 0.4356
C 2.3862 0.4545 -1.5703
H -1.3600 -2.5319 -0.3992
H 1.7960 3.2900 3.6092
H 2.8582 1.3972 -1.8292
H -1.4890 0.3533 -1.3500
H 0.2363 3.0599 4.4373
O 0.5425 1.2753 -2.8372
C -0.4222 1.3659 0.7555
C 1.2609 2.6941 4.3504
H -3.3786 -1.2224 -2.2619
H 2.9856 -0.3795 -1.9398
H -2.6566 -1.4273 0.0310
H -1.9545 -2.3451 -4.1552
H 2.3192 0.3476 -0.4860
O 1.2865 1.3200 4.0183
H 0.2457 -1.9209 1.1320
H 0.8316 -1.5893 -1.3498
H 1.2160 -1.0744 3.2368
C 0.7539 -0.3992 2.5307
H 0.2706 -1.4882 -3.9796
C 0.2041 -0.8608 1.3483
H 0.0859 2.9096 2.1519
C 0.7186 0.9639 2.8349
C 1.0056 0.3825 -2.1614
H 1.7584 2.7790 5.3105
C -0.9504 -0.4743 -0.8784
C -1.6173 -1.9469 -3.2060
C -0.3776 -1.4655 -3.1119
C -1.9136 -1.6512 -0.7356
C 0.1271 1.8518 1.9438
C -2.5919 -1.9575 -2.0657
C 0.1810 -0.8631 -1.8502
H -3.0909 -2.9273 -2.0196

**COc1ccc([C@@H]2CCC=C[C@H]2C(F)(F)F)cc1, C14H15F3O**

Vibrational wavenumbers, cm⁻¹: 33, 42, 53, 87, 104, 115, 169, 171, 199, 245, 260, 281, 305, 315, 360, 419, 425, 430, 449, 495, 532, 537, 572, 588, 610, 650, 665, 737, 741, 754, 788, 828, 833, 849, 860, 898, 933, 951, 960, 978, 1000, 1008, 1031, 1049, 1083, 1085, 1122, 1132, 1152, 1170, 1183, 1196, 1200, 1202, 1213, 1230, 1266, 1287, 1300, 1306, 1335, 1341, 1353, 1363, 1376, 1392, 1404, 1437, 1461, 1480, 1481, 1497, 1507, 1518, 1555, 1628, 1664, 1706, 3021, 3023, 3041, 3049, 3062, 3076, 3088, 3100, 3159, 3161, 3168, 3178, 3185, 3204, 3218
Zero-point energy: 166.8 kcal/mol
Entropy at 298.15 K (vibrations below 60 cm^-1 counted as 60): 529.0 J/(mol K)
Rotational constants (GHz): 0.854, 0.213, 0.202

33
C14H15F3O
C 0.1565 2.6921 0.8844
H 1.1081 0.2105 0.9966
H 1.8871 3.4233 -0.0162
O 1.1127 -4.2460 0.0189
H 2.1431 -4.1813 1.8188
H 0.3353 3.2429 1.7985
H 2.1259 -1.9958 1.1823
H 2.5059 -5.5161 0.7036
C -1.1808 0.9339 -0.4033
H 1.1495 2.7225 -2.2567
H 3.1273 -3.8866 0.3638
H -0.9871 -3.6489 -1.2467
C 0.6327 -0.6238 0.4970
C 1.0117 2.7964 -0.1340
C -2.3138 2.6307 1.0821
C -0.5375 -2.7918 -0.7663
H -1.0267 1.1485 1.7343
C 1.2208 -1.8853 0.6054
H -0.7174 1.0173 -2.5043
H -1.2228 2.5569 -1.8153
C -1.0606 1.8072 0.8616
C 0.6326 -2.9744 -0.0274
F -2.5799 3.4582 0.0638
C -0.5338 -0.4228 -0.2318
H 1.4831 1.2017 -1.4616
C 0.8298 2.0794 -1.4360
H -2.0172 -1.4094 -1.4322
H -2.2419 0.7512 -0.5821
F -3.3914 1.8491 1.2401
C -0.6210 1.6658 -1.6331
C -1.1042 -1.5340 -0.8630
F -2.2160 3.3840 2.1860
C 2.2902 -4.4554 0.7728

**COc1ccc([C@@H]2CCC=C[C@@H]2CC(=O)O)cc1, C15H18O3**

Vibrational wavenumbers, cm⁻¹: 33, 34, 43, 70, 85, 97, 125, 151, 171, 203, 249, 264, 278, 287, 329, 401, 414, 425, 462, 482, 518, 530, 541, 551, 594, 645, 652, 665, 709, 726, 746, 797, 821, 830, 848, 854, 899, 908, 925, 949, 978, 992, 999, 1005, 1031, 1042, 1078, 1083, 1099, 1121, 1134, 1157, 1183, 1183, 1198, 1205, 1214, 1225, 1240, 1260, 1287, 1295, 1316, 1323, 1337, 1347, 1354, 1367, 1380, 1403, 1422, 1425, 1454, 1465, 1480, 1485, 1504, 1506, 1518, 1555, 1628, 1665, 1700, 1813, 3005, 3015, 3020, 3032, 3044, 3046, 3064, 3082, 3087, 3104, 3155, 3157, 3167, 3178, 3186, 3204, 3218, 3770
Zero-point energy: 190.6 kcal/mol
Entropy at 298.15 K (vibrations below 60 cm^-1 counted as 60): 547.0 J/(mol K)
Rotational constants (GHz): 0.626, 0.239, 0.197

36
C15H18O3
C -2.5854 0.8198 -4.7026
H 0.4132 -3.1710 2.6984
C 1.6282 2.4810 1.7273
H -2.0738 -0.3599 -0.0579
C 0.0806 -2.1563 2.9399
C 0.4170 -0.2730 -2.9917
C -0.5764 -1.5260 1.7172
H -0.1577 1.3879 2.0249
C -0.0397 -0.7057 -0.6449
O -1.2384 0.4624 -4.4659
H 1.1492 -1.9613 0.5644
C 0.6923 1.3707 1.3430
H 2.6700 0.1617 3.1141
H 2.2688 0.1128 0.6950
H -3.2579 -0.0124 -4.4871
C 0.4902 -1.0985 0.7129
H -2.6474 1.0723 -5.7557
C 1.3801 0.0056 1.3220
H 0.3061 1.6216 0.3513
C 0.8389 -0.6648 -1.7355
C -1.8080 0.0564 -2.1334
H -0.6456 -2.2629 3.7480
H 1.6286 4.2637 2.2723
H -1.1657 -0.6603 2.0299
O 0.9564 3.5979 2.0801
C -0.9155 0.0929 -3.1973
H 1.8742 -0.9486 -1.5918
H -2.8762 1.6844 -4.1034
C 1.2551 -1.3549 3.4202
H 1.6511 -1.5922 4.4004
H -1.2685 -2.2315 1.2552
O 2.8309 2.4341 1.7116
H -2.8438 0.3292 -2.2634
H 1.0978 -0.2465 -3.8304
C 1.8317 -0.3874 2.7035
C -1.3603 -0.3413 -0.8705